Computed enthalpies of isomers (gas phase, 298.15 K)

**C11H19NO2S (±3 kJ/mol)**

| isomer | enthalpy above the lowest of these (kJ/mol) |
| --- | --- |
| CS[C@H]1CC[C@@H](NC(C)=O)C[C@@H]1C(C)=O | 0.0 |
| O=C(O)[C@]12CCCSCC[C@@H]1CCCN2 | 42.2 |
| CN(CC(=O)O)[C@H]1C[C@H]2CCC[C@@H]2CS1 | 50.4 |
| O=C([C@H]1CCSC1)N(CO)C1CCCC1 | 57.3 |
| COC(=O)[C@H]1CC[C@@H]2NCSCC[C@H]2C1 | 67.2 |
| CC(=O)C[C@H](C)[C@@]1(NC(C)=O)C[C@@H](S)C1 | 82.5 |
| O=C(C[C@H]1CCSCO1)[C@H]1CCCCN1 | 121.5 |
| CC(=O)S[C@H]1C[C@]2([C@H](C)CN)CCO[C@H]12 | 158.4 |
| CO[C@H]1CC[C@H](C(=O)[C@@H]2C[C@H]2CN)SC1 | 201.9 |
| CN(C(=O)[C@H]1CCS1)C1(CCO)CCC1 | 205.0 |
| CC(C)[C@H]1C[C@@]2([N+](=O)[O-])CCC[C@H]2CS1 | 278.9 |
| O=[N+]([O-])[C@H]1CCC[C@H]2CCCCCS[C@H]21 | 306.0 |

**C14H17BrClNO3S (±1.3 kJ/mol)**

| isomer | enthalpy above the lowest of these (kJ/mol) |
| --- | --- |
| Cc1c(Br)csc1OC(=O)[C@@]1(N)CC[C@@](Cl)(C(C)=O)CC1 | 0.0 |
| Cc1c(Br)csc1OC(=O)[C@@]1(N)CC[C@](Cl)(C(C)=O)CC1 | 2.2 |

**C8H16B2N3O9P (±1.4 kJ/mol)**

| isomer | enthalpy above the lowest of these (kJ/mol) |
| --- | --- |
| CP(C)[C@H](O)[C@H](OC[C@@H](c1ncno1)[N+](=O)[O-])B(O)OB(O)O | 0.0 |
| CP(C)[C@H](O)[C@@H](OC[C@@H](c1ncno1)[N+](=O)[O-])B(O)OB(O)O | 6.2 |
| CP(C)[C@H](O)[C@@H](OC[C@H](c1ncno1)[N+](=O)[O-])B(O)OB(O)O | 8.5 |
| CP(C)[C@H](O)[C@H](OC[C@H](c1ncno1)[N+](=O)[O-])B(O)OB(O)O | 14.3 |

**C9H14O2 (±0.9 kJ/mol)**

| isomer | enthalpy above the lowest of these (kJ/mol) |
| --- | --- |
| C#C[C@H]1C[C@H](CCO)[C@H](O)C1 | 0.0 |
| C#C[C@H]1C[C@H](CCO)[C@@H](O)C1 | 0.5 |
| C#C[C@H]1C[C@@H](CCO)[C@@H](O)C1 | 1.0 |
| C#C[C@H]1C[C@@H](CCO)[C@H](O)C1 | 1.3 |

**C8H10O6 (±1 kJ/mol)**

| isomer | enthalpy above the lowest of these (kJ/mol) |
| --- | --- |
| CC(=O)O[C@H]1C(=O)OC[C@@H]1CC(=O)O | 0.0 |
| CC(=O)O[C@H]1C(=O)OC[C@H]1CC(=O)O | 4.0 |

**C4H6BrFS2 (±0.8 kJ/mol)**

| isomer | enthalpy above the lowest of these (kJ/mol) |
| --- | --- |
| F[C@H]1C[C@]1(S)SCBr | 0.0 |
| F[C@H]1C[C@@]1(S)SCBr | 4.9 |

**C9H11NO3 (±2 kJ/mol)**

| isomer | enthalpy above the lowest of these (kJ/mol) |
| --- | --- |
| O=C(O)c1cccc(NCCO)c1 | 0.0 |
| CC(=O)OCNc1cccc(O)c1 | 3.2 |
| COCNc1cccc(C(=O)O)c1 | 28.7 |
| COC(=O)c1cccc(NCO)c1 | 29.8 |
| CC(=O)Oc1cccc(NCO)c1 | 32.1 |
| COC(=O)CNc1cccc(O)c1 | 34.2 |

**C13H14ClNO (±1.1 kJ/mol)**

| isomer | enthalpy above the lowest of these (kJ/mol) |
| --- | --- |
| C#CCC/N=C(\Cc1ccc(Cl)cc1)OC | 0.0 |
| C#CCC/N=C(/Cc1ccc(Cl)cc1)OC | 18.4 |